# Interaction energies (calculated, gas phase, molecules kept rigid in the shapes that they have in contact, zero with the same shapes far apart, ±0.4 kJ/mol)

## CC(=C=O)CCl and c1cc[nH]c1, Cl···N

distance (Å): energy (kJ/mol)
3.00: -14.6
3.20: -25.6
3.40: -28.1
3.60: -26.6
3.80: -23.5
4.10: -18.4
4.40: -13.9
4.90: -8.5
5.40: -5.2
6.40: -2.2
7.40: -1.1
9.40: -0.3

## COC[C@@H](C)Cl and N, O···H

1.79: -6.1
1.99: -14.5
2.19: -16.4
2.39: -15.4
2.59: -13.3
2.89: -10.0
3.19: -7.2
3.69: -4.0
4.19: -2.2
5.19: -0.7
6.19: -0.3
8.19: 0.0

## C=C=CC(C)=O and Oc1ccccc1, O···H

1.45: -14.9
1.65: -34.8
1.85: -39.1
2.05: -36.8
2.25: -32.1
2.55: -24.7
2.85: -18.5
3.35: -11.4
3.85: -7.2
4.85: -3.3
5.85: -1.7
7.85: -0.7

## OC[C@@H](Cl)CCl and C1CCOC1, H···O

1.39: -13.4
1.59: -38.6
1.79: -43.9
1.99: -41.1
2.19: -35.7
2.49: -27.2
2.79: -20.1
3.29: -12.1
3.79: -7.5
4.79: -3.2
5.79: -1.6
7.79: -0.5

## N/C=C/Cl and C1CCOC1, H···O

1.62: -12.9
1.82: -27.2
2.02: -30.3
2.22: -28.6
2.42: -25.2
2.72: -19.6
3.02: -14.9
3.52: -9.5
4.02: -6.3
5.02: -3.0
6.02: -1.7
8.02: -0.7

## SN1C=CCC1 and CNC(C)=O, N···H

1.74: -12.1
1.94: -25.5
2.14: -28.4
2.34: -26.8
2.54: -23.4
2.84: -18.0
3.14: -13.4
3.64: -8.2
4.14: -5.1
5.14: -2.4
6.14: -1.3
8.14: -0.5